Calculated conformers (isolated molecules, atoms numbered as in the SMILES, hydrogens last, machine-learned potential, ±0.4 kJ/mol)

CN[C@]1(OC(F)(F)F)CCSCN1:

conformer: shape | relative energy (kJ/mol)
1: C1-N2-C3-O4 56°; N2-C3-O4-C5 71°; C3-O4-C5-F6 -163°; N2 on C3 axial; O4 on C3 equatorial | 0.0
2: C1-N2-C3-O4 65°; N2-C3-O4-C5 -162°; C3-O4-C5-F6 -47°; N2 on C3 axial; O4 on C3 equatorial | 5.6
3: C1-N2-C3-O4 85°; N2-C3-O4-C5 -43°; C3-O4-C5-F6 -55°; N2 on C3 equatorial; O4 on C3 axial | 11.3
4: C1-N2-C3-O4 -91°; N2-C3-O4-C5 51°; C3-O4-C5-F6 49°; N2 on C3 equatorial; O4 on C3 axial | 14.8
5: C1-N2-C3-O4 -69°; N2-C3-O4-C5 -77°; C3-O4-C5-F6 44°; N2 on C3 axial; O4 on C3 equatorial | 21.0

CN[C@]1(OC(F)(F)F)CS[C@]2(Cl)C[C@H](C)[C@H](F)C[C@@H]12:

1: C1-N2-C3-O4 -57°; N2-C3-O4-C5 -77°; C3-O4-C5-F6 149°; S10 on C11 equatorial; Cl12 on C11 axial; C15 on C14 equatorial; F17 on C16 axial; C3 on C19 equatorial | 0.0
2: C1-N2-C3-O4 -74°; N2-C3-O4-C5 -48°; C3-O4-C5-F6 83°; S10 on C11 equatorial; Cl12 on C11 axial; C15 on C14 equatorial; F17 on C16 axial; C3 on C19 equatorial | 5.2
3: C1-N2-C3-O4 47°; N2-C3-O4-C5 54°; C3-O4-C5-F6 108°; S10 on C11 equatorial; Cl12 on C11 axial; C15 on C14 equatorial; F17 on C16 axial; C3 on C19 equatorial | 14.6
4: C1-N2-C3-O4 82°; N2-C3-O4-C5 -44°; C3-O4-C5-F6 -50°; S10 on C11 equatorial; Cl12 on C11 axial; C15 on C14 equatorial; F17 on C16 axial; C3 on C19 equatorial | 16.3
5: C1-N2-C3-O4 -174°; N2-C3-O4-C5 29°; C3-O4-C5-F6 -74°; S10 on C11 equatorial; Cl12 on C11 axial; C15 on C14 equatorial; F17 on C16 axial; C3 on C19 equatorial | 20.6

CN[C@]1(OC(F)(F)F)CS[C@]2(Cl)C[C@H](C)[C@@H](F)C[C@H]12:

1: C1-N2-C3-O4 -50°; N2-C3-O4-C5 -75°; C3-O4-C5-F6 40° | 0.0
2: C1-N2-C3-O4 -48°; N2-C3-O4-C5 -79°; C3-O4-C5-F6 41°; S10 on C11 axial; Cl12 on C11 equatorial; C15 on C14 axial; F17 on C16 axial; C3 on C19 equatorial | 2.7
3: C1-N2-C3-O4 64°; N2-C3-O4-C5 46°; C3-O4-C5-F6 -80° | 4.1
4: C1-N2-C3-O4 56°; N2-C3-O4-C5 67°; C3-O4-C5-F6 -170° | 8.2

CN[C@]1(OC(F)(F)F)CS[C@]2(Cl)C[C@H](C)[C@@H](F)C[C@@H]12:

1: C1-N2-C3-O4 -56°; N2-C3-O4-C5 -77°; C3-O4-C5-F6 150°; S10 on C11 equatorial; Cl12 on C11 axial; C15 on C14 equatorial; F17 on C16 equatorial; C3 on C19 equatorial | 0.0
2: C1-N2-C3-O4 67°; N2-C3-O4-C5 39°; C3-O4-C5-F6 -82°; S10 on C11 equatorial; Cl12 on C11 axial; C15 on C14 equatorial; F17 on C16 equatorial; C3 on C19 equatorial | 10.7
3: C1-N2-C3-O4 179°; N2-C3-O4-C5 -48°; C3-O4-C5-F6 83°; S10 on C11 equatorial; Cl12 on C11 axial; C15 on C14 equatorial; F17 on C16 equatorial; C3 on C19 equatorial | 11.4
4: C1-N2-C3-O4 -69°; N2-C3-O4-C5 -80°; C3-O4-C5-F6 149°; S10 on C11 equatorial; Cl12 on C11 axial; C15 on C14 equatorial; F17 on C16 equatorial; C3 on C19 equatorial | 13.6
5: C1-N2-C3-O4 -168°; N2-C3-O4-C5 -82°; C3-O4-C5-F6 157°; S10 on C11 equatorial; Cl12 on C11 axial; C15 on C14 equatorial; F17 on C16 equatorial; C3 on C19 equatorial | 21.6

CN[C@]1(OC(F)(F)F)CS[C@@]2(Cl)C[C@H](C)[C@H](F)C[C@@H]21:

1: C1-N2-C3-O4 52°; N2-C3-O4-C5 67°; C3-O4-C5-F6 73°; S10 on C11 equatorial; Cl12 on C11 axial; C15 on C14 axial; F17 on C16 equatorial; C3 on C19 equatorial | 0.0
2: C1-N2-C3-O4 71°; N2-C3-O4-C5 50°; C3-O4-C5-F6 48°; S10 on C11 equatorial; Cl12 on C11 axial; C15 on C14 axial; F17 on C16 equatorial; C3 on C19 equatorial | 7.5
3: C1-N2-C3-O4 -68°; N2-C3-O4-C5 -49°; C3-O4-C5-F6 -42°; S10 on C11 equatorial; Cl12 on C11 axial; C15 on C14 axial; F17 on C16 equatorial; C3 on C19 equatorial | 8.3
4: C1-N2-C3-O4 57°; N2-C3-O4-C5 166°; C3-O4-C5-F6 -79°; S10 on C11 equatorial; Cl12 on C11 axial; C15 on C14 axial; F17 on C16 equatorial; C3 on C19 equatorial | 9.1
5: C1-N2-C3-O4 119°; N2-C3-O4-C5 -43°; C3-O4-C5-F6 82°; S10 on C11 equatorial; Cl12 on C11 axial; C15 on C14 axial; F17 on C16 equatorial; C3 on C19 equatorial | 12.0

CN[C@]1(OC(F)(F)F)Cc2conc2[C@H](Br)N1C#N:

1: C1-N2-C3-O4 52°; N2-C3-O4-C5 79°; C3-O4-C5-F6 -163° | 0.0
2: C1-N2-C3-O4 64°; N2-C3-O4-C5 -160°; C3-O4-C5-F6 74° | 2.3
3: C1-N2-C3-O4 -45°; N2-C3-O4-C5 -75°; C3-O4-C5-F6 162° | 7.7
4: C1-N2-C3-O4 -59°; N2-C3-O4-C5 -68°; C3-O4-C5-F6 57° | 10.3